A distorted molecule: calculated positions (Å) and forces (eV/Å, ±0.009); atoms in the order of the SMILES, hydrogens last

N#C[C@@H]1CCC[C@H]1ON=O

Energy above the relaxed shape: 1.094 eV

18
positions, forces
N -2.996 -0.267 -1.193 -0.280 -0.291 -0.166
C -1.982 -0.546 -0.712 -1.049 1.364 -0.390
C -0.716 -0.630 -0.096 1.069 -8.784 -0.333
C -0.581 -0.258 1.316 -0.171 1.587 1.039
C -0.182 1.220 1.112 0.246 0.593 0.569
C 0.276 1.340 -0.359 0.708 0.783 -0.133
C 0.418 -0.087 -0.859 0.604 1.728 -0.472
O 1.694 -0.572 -0.415 -0.402 -0.087 0.143
N 2.083 -1.682 -1.225 0.014 -0.080 -0.028
O 3.108 -2.116 -0.867 -0.048 0.033 -0.006
H -0.525 -1.922 -0.136 -0.587 3.080 0.037
H 0.205 -0.794 1.844 -0.019 -0.120 -0.356
H -1.506 -0.378 1.873 0.010 0.024 -0.015
H -1.022 1.883 1.304 0.005 0.018 -0.006
H 0.614 1.494 1.798 0.034 0.109 0.002
H -0.484 1.839 -0.958 -0.008 -0.015 -0.016
H 1.210 1.886 -0.478 -0.035 0.120 0.057
H 0.353 -0.195 -1.940 -0.090 -0.062 0.075